# Conformers, computed (gas phase, atoms numbered as in the SMILES, hydrogens last, from a machine-learned potential, ±0.1 kcal/mol)

## O=C(Nc1c[nH]cn1)N[C@@H]1C[C@H]2CCCC[C@H]21

conformer: shape | ΔE (kcal/mol)
1: O1-C2-N3-C4 4°; C2-N3-C4-C5 -4°; O1-C2-N9-C10 167°; C2-N9-C10-C11 178° | 0.00
2: O1-C2-N3-C4 -180°; C2-N3-C4-C5 -178°; O1-C2-N9-C10 2°; C2-N9-C10-C11 -75°; hydrogen bond N9-H···N8 1.96 Å | 0.06
3: O1-C2-N3-C4 5°; C2-N3-C4-C5 -6°; O1-C2-N9-C10 11°; C2-N9-C10-C11 170° | 0.49
4: O1-C2-N3-C4 -4°; C2-N3-C4-C5 5°; O1-C2-N9-C10 -11°; C2-N9-C10-C11 -73° | 0.89
5: O1-C2-N3-C4 -178°; C2-N3-C4-C5 -179°; O1-C2-N9-C10 5°; C2-N9-C10-C11 -148°; hydrogen bond N9-H···N8 1.95 Å | 1.00

## O=C(Nc1c[nH]cn1)Nc1nnc(O)cc1/N=N/c1cccnn1

1: O1-C2-N3-C4 1°; C2-N3-C4-C5 -1°; O1-C2-N9-C10 -178°; C2-N9-C10-N11 -3°; N12-C13-O14-H30 0°; hydrogen bond N3-H···N11 1.94 Å | 0.00
2: O1-C2-N3-C4 0°; C2-N3-C4-C5 0°; O1-C2-N9-C10 180°; C2-N9-C10-N11 1°; N12-C13-O14-H30 0°; hydrogen bond N3-H···N11 1.93 Å | 1.43
3: O1-C2-N3-C4 -171°; C2-N3-C4-C5 176°; O1-C2-N9-C10 10°; C2-N9-C10-N11 132°; N12-C13-O14-H30 0°; hydrogen bond N9-H···N8 1.91 Å | 3.95
4: O1-C2-N3-C4 -178°; C2-N3-C4-C5 -173°; O1-C2-N9-C10 6°; C2-N9-C10-N11 135°; N12-C13-O14-H30 0°; hydrogen bond N9-H···N8 1.91 Å | 6.08

## O=C(Nc1c[nH]nn1)[C@@]12OCCC[C@H]1Nc1nc[nH]c12

1: O1-C2-N3-C4 2°; C2-N3-C4-C5 -1°; O1-C2-C9-O10 27°; C2 on C9 axial; C20 on C9 equatorial; N15 on C14 equatorial | 0.00
2: O1-C2-N3-C4 -1°; C2-N3-C4-C5 -1°; O1-C2-C9-O10 -146°; C2 on C9 axial; C20 on C9 equatorial; N15 on C14 equatorial | 1.80
3: O1-C2-N3-C4 0°; C2-N3-C4-C5 -2°; O1-C2-C9-O10 -158° | 3.90
4: O1-C2-N3-C4 1°; C2-N3-C4-C5 0°; O1-C2-C9-O10 20° | 4.06

## O=C(Nc1c[nH]nn1)[C@@H]1CCCCCN1

1: O1-C2-N3-C4 -1°; C2-N3-C4-C5 0°; O1-C2-C9-C10 -39° | 0.00
2: O1-C2-N3-C4 1°; C2-N3-C4-C5 -1°; O1-C2-C9-C10 142°; hydrogen bond N15-H···O1 2.09 Å | 2.56
3: O1-C2-N3-C4 -2°; C2-N3-C4-C5 2°; O1-C2-C9-C10 93°; hydrogen bond N15-H···O1 2.18 Å | 3.07
4: O1-C2-N3-C4 0°; C2-N3-C4-C5 0°; O1-C2-C9-C10 -88° | 3.60
5: O1-C2-N3-C4 -2°; C2-N3-C4-C5 2°; O1-C2-C9-C10 96°; hydrogen bond N15-H···O1 2.13 Å | 4.34